Tautomers, calculated (gas phase, 298.15 K, ±0.018 eV)

tautomer A: tautomer B, ΔH (A to B) (eV), ΔG (A to B) (eV)
S=c1cncc[nH]1: Sc1cnccn1, -0.115, -0.131
C#CC1=CC=CNC1=C: C#Cc1cccnc1C, -0.953, -0.966
C#Cc1ccc[nH]c1=O: C#Cc1cccnc1O, -0.031, -0.024
C#CC1=NC=CCC1=S: C#Cc1ncccc1S, -1.334, -1.321
CC=C1C=CC=NC1=O: C=Cc1cccnc1O, -0.742, -0.696
C=Cc1ccc[nH]c1=O: C=Cc1cccnc1O, 0.047, 0.047
C=CC1=NC=CCC1=S: C=Cc1ncccc1S, -1.193, -1.187
C=C1NC=CC=C1CC: CCc1cccnc1C, -0.921, -0.940
CCc1ccc[nH]c1=N: CCc1cccnc1N, -0.629, -0.619